Computed conformers of CO[C@@H]1CC[C@@H](NC(C)=O)[C@@H](C=O)C1 (gas phase, atoms numbered as in the SMILES, hydrogens last, ±0.1 kcal/mol)

conformer: shape, ΔE (kcal/mol)
- 1: C1-O2-C3-C4 -166°; C5-C6-N7-C8 -153°; C6-N7-C8-C9 -173°; C6-C11-C12-O13 -3°; O2 on C3 equatorial; N7 on C6 equatorial; C12 on C11 axial, 0.00
- 2: C1-O2-C3-C4 -68°; C5-C6-N7-C8 -77°; C6-N7-C8-C9 -178°; C6-C11-C12-O13 114°; O2 on C3 axial; N7 on C6 axial; C12 on C11 equatorial, 0.46
- 3: C1-O2-C3-C4 -164°; C5-C6-N7-C8 -161°; C6-N7-C8-C9 178°; C6-C11-C12-O13 132°; O2 on C3 equatorial; N7 on C6 equatorial; C12 on C11 axial, 1.62
- 4: C1-O2-C3-C4 57°; C5-C6-N7-C8 -95°; C6-N7-C8-C9 172°; C6-C11-C12-O13 -8°; O2 on C3 equatorial; N7 on C6 equatorial; C12 on C11 axial; hydrogen bond N7-H···O13 2.20 Å, 2.04
- 5: C1-O2-C3-C4 -164°; C5-C6-N7-C8 -71°; C6-N7-C8-C9 -167°; C6-C11-C12-O13 36°; O2 on C3 axial; N7 on C6 axial; C12 on C11 equatorial; hydrogen bond N7-H···O13 2.11 Å, 2.39